Isomers, calculated (isolated molecules, 298.15 K):

C6H13ClO (±1.5 kJ/mol)

{"isomer": "CC(C)[C@H](O)CCCl", "enthalpy_above_the_lowest_of_these_kj_per_mol": 8}
{"isomer": "COCCCCCCl", "enthalpy_above_the_lowest_of_these_kj_per_mol": 68}
{"isomer": "CC(C)CC[C@H](O)Cl", "enthalpy_above_the_lowest_of_these_kj_per_mol": 0}
{"isomer": "CC(C)C[C@H](O)CCl", "enthalpy_above_the_lowest_of_these_kj_per_mol": 4}
{"isomer": "CCCC[C@H](Cl)OC", "enthalpy_above_the_lowest_of_these_kj_per_mol": 43}

C5H8O3S (±0.8 kJ/mol)

{"isomer": "CS[C@H]1O[C@H]1CC(=O)O", "enthalpy_above_the_lowest_of_these_kj_per_mol": 0}
{"isomer": "CS[C@H]1O[C@@H]1CC(=O)O", "enthalpy_above_the_lowest_of_these_kj_per_mol": 0}

C12H18OSi (±3 kJ/mol)

{"isomer": "C[Si](C)(C)[C@H](O)/C=C/c1ccccc1", "enthalpy_above_the_lowest_of_these_kj_per_mol": 44}
{"isomer": "C[Si](C)(C)/C=C(\\O)Cc1ccccc1", "enthalpy_above_the_lowest_of_these_kj_per_mol": 9}
{"isomer": "C[Si](C)(C)C/C(O)=C/c1ccccc1", "enthalpy_above_the_lowest_of_these_kj_per_mol": 0}

C13H23NO2S2 (±1.2 kJ/mol)

{"isomer": "CC(C)(C)[C@H]1CSC[C@@](O)(/C=N/[C@H]2COCS2)C1", "enthalpy_above_the_lowest_of_these_kj_per_mol": 0}
{"isomer": "CC(C)(C)[C@H]1CSC[C@](O)(/C=N\\[C@H]2COCS2)C1", "enthalpy_above_the_lowest_of_these_kj_per_mol": 29}

C10H18N2OS (±1 kJ/mol)

{"isomer": "O=C(N[C@H]1CCCNC1)[C@@H]1CCCS1", "enthalpy_above_the_lowest_of_these_kj_per_mol": 0}
{"isomer": "O=C(N[C@H]1CCCNC1)[C@H]1CCCS1", "enthalpy_above_the_lowest_of_these_kj_per_mol": 2}

C4H6ClNO3S (±1.9 kJ/mol)

{"isomer": "CS(=O)(=O)/C=N\\C(=O)CCl", "enthalpy_above_the_lowest_of_these_kj_per_mol": 0}
{"isomer": "O=[N+]([O-])CC(=S)OCCCl", "enthalpy_above_the_lowest_of_these_kj_per_mol": 199}